# Computed bond strengths of O=Cc1ccc([N+](=O)[O-])s1 (isolated molecules, 298.15 K, ±2 kJ/mol)

| bond | radicals formed | bond dissociation enthalpy (kJ/mol) |
| --- | --- | --- |
| C-C | formyl radical ([CH]=O) + O=[N+]([O-])c1cc[c]s1 | 428.4 |
| C-H | O=[C]c1ccc([N+](=O)[O-])s1 + hydrogen atom ([H]) | 380.2 |
| C-H | O=Cc1[c]cc([N+](=O)[O-])s1 + hydrogen atom ([H]) | 487.5 |
| C-H | O=Cc1c[c]c([N+](=O)[O-])s1 + hydrogen atom ([H]) | 496.2 |
| C-N | O=Cc1cc[c]s1 + O=[N+][O-] | 301.6 |